Computed bond dissociation enthalpies of CC(=O)NC(O)C(C)O (gas phase, 298.15 K, ±2 kJ/mol):

bond	radicals formed	bond dissociation enthalpy (kJ/mol)
C-C	methyl radical, [CH3] + CC(O)C(O)N[C]=O	377
C-N	acetyl radical, C[C]=O + CC(O)C([NH])O	415
C-N	CC([NH])=O + CC(O)[CH]O	421
C-O	CC(=O)N[CH]C(C)O + hydroxyl radical, [OH]	403
C-C	CC(=O)N[CH]O + C[CH]O	355
C-C	CC(=O)NC(O)[CH]O + methyl radical, [CH3]	373
C-O	C[CH]C(O)NC(C)=O + hydroxyl radical, [OH]	414
C-H	[CH2]C(=O)NC(O)C(C)O + hydrogen atom, [H]	411
N-H	CC(=O)[N]C(O)C(C)O + hydrogen atom, [H]	454
C-H	CC(=O)N[C](O)C(C)O + hydrogen atom, [H]	390
O-H	CC(=O)NC([O])C(C)O + hydrogen atom, [H]	452
C-H	C[C](O)C(O)NC(C)=O + hydrogen atom, [H]	399
C-H	[CH2]C(O)C(O)NC(C)=O + hydrogen atom, [H]	429
O-H	CC(=O)NC(O)C(C)[O] + hydrogen atom, [H]	452